**Computed enthalpies of homolysis (gas phase, 298.15 K, some bonds left out, ±2 kJ/mol)**

**COCNS(=O)(=O)c1cccc(C2CC2)c1**

{"bond": "C-O", "radicals_formed": "methyl radical ([CH3]) + [O]CNS(=O)(=O)c1cccc(C2CC2)c1", "enthalpy_of_homolysis_kj_per_mol": 351}
{"bond": "C-O", "radicals_formed": "methoxy radical (C[O]) + [CH2]NS(=O)(=O)c1cccc(C2CC2)c1", "enthalpy_of_homolysis_kj_per_mol": 353}
{"bond": "C-N", "radicals_formed": "[CH2]OC + [NH]S(=O)(=O)c1cccc(C2CC2)c1", "enthalpy_of_homolysis_kj_per_mol": 374}
{"bond": "N-S", "radicals_formed": "COC[NH] + O=[S](=O)c1cccc(C2CC2)c1", "enthalpy_of_homolysis_kj_per_mol": 311}
{"bond": "C-S", "radicals_formed": "COCN[S](=O)=O + [c]1cccc(C2CC2)c1", "enthalpy_of_homolysis_kj_per_mol": 357}
{"bond": "C-C", "radicals_formed": "COCNS(=O)(=O)c1c[c]ccc1 + [CH]1CC1", "enthalpy_of_homolysis_kj_per_mol": 476}
{"bond": "C-H", "radicals_formed": "[CH2]OCNS(=O)(=O)c1cccc(C2CC2)c1 + hydrogen atom ([H])", "enthalpy_of_homolysis_kj_per_mol": 413}
{"bond": "C-H", "radicals_formed": "CO[CH]NS(=O)(=O)c1cccc(C2CC2)c1 + hydrogen atom ([H])", "enthalpy_of_homolysis_kj_per_mol": 405}
{"bond": "N-H", "radicals_formed": "COC[N]S(=O)(=O)c1cccc(C2CC2)c1 + hydrogen atom ([H])", "enthalpy_of_homolysis_kj_per_mol": 435}
{"bond": "C-H", "radicals_formed": "COCNS(=O)(=O)c1[c]ccc(C2CC2)c1 + hydrogen atom ([H])", "enthalpy_of_homolysis_kj_per_mol": 480}
{"bond": "C-H", "radicals_formed": "COCNS(=O)(=O)c1c[c]cc(C2CC2)c1 + hydrogen atom ([H])", "enthalpy_of_homolysis_kj_per_mol": 473}
{"bond": "C-H", "radicals_formed": "COCNS(=O)(=O)c1cc[c]c(C2CC2)c1 + hydrogen atom ([H])", "enthalpy_of_homolysis_kj_per_mol": 474}
{"bond": "C-H", "radicals_formed": "COCNS(=O)(=O)c1cccc([C]2CC2)c1 + hydrogen atom ([H])", "enthalpy_of_homolysis_kj_per_mol": 410}
{"bond": "C-H", "radicals_formed": "COCNS(=O)(=O)c1cccc(C2[CH]C2)c1 + hydrogen atom ([H])", "enthalpy_of_homolysis_kj_per_mol": 457}
{"bond": "C-H", "radicals_formed": "COCNS(=O)(=O)c1[c]c(C2CC2)ccc1 + hydrogen atom ([H])", "enthalpy_of_homolysis_kj_per_mol": 477}

**C=CNNC1CC1**

{"bond": "C-N", "radicals_formed": "vinyl radical ([CH]=C) + [NH]NC1CC1", "enthalpy_of_homolysis_kj_per_mol": 337}
{"bond": "N-N", "radicals_formed": "C=C[NH] + [NH]C1CC1", "enthalpy_of_homolysis_kj_per_mol": 190}
{"bond": "C-N", "radicals_formed": "C=CN[NH] + [CH]1CC1", "enthalpy_of_homolysis_kj_per_mol": 304}
{"bond": "C-H", "radicals_formed": "[CH]=CNNC1CC1 + hydrogen atom ([H])", "enthalpy_of_homolysis_kj_per_mol": 477}
{"bond": "C-H", "radicals_formed": "C=[C]NNC1CC1 + hydrogen atom ([H])", "enthalpy_of_homolysis_kj_per_mol": 445}
{"bond": "N-H", "radicals_formed": "C=C[N]NC1CC1 + hydrogen atom ([H])", "enthalpy_of_homolysis_kj_per_mol": 306}
{"bond": "N-H", "radicals_formed": "C=CN[N]C1CC1 + hydrogen atom ([H])", "enthalpy_of_homolysis_kj_per_mol": 320}
{"bond": "C-H", "radicals_formed": "C=CNN[C]1CC1 + hydrogen atom ([H])", "enthalpy_of_homolysis_kj_per_mol": 418}
{"bond": "C-H", "radicals_formed": "C=CNNC1[CH]C1 + hydrogen atom ([H])", "enthalpy_of_homolysis_kj_per_mol": 457}

**NS(=O)(=O)C1(C(=O)c2ccon2)CCCCO1**

{"bond": "N-S", "radicals_formed": "amino radical ([NH2]) + O=C(c1ccon1)C1([S](=O)=O)CCCCO1", "enthalpy_of_homolysis_kj_per_mol": 312}
{"bond": "C-C", "radicals_formed": "NS(=O)(=O)[C]1CCCCO1 + O=[C]c1ccon1", "enthalpy_of_homolysis_kj_per_mol": 321}
{"bond": "C-C", "radicals_formed": "NS(=O)(=O)C1([C]=O)CCCCO1 + [c]1ccon1", "enthalpy_of_homolysis_kj_per_mol": 414}
{"bond": "N-H", "radicals_formed": "[NH]S(=O)(=O)C1(C(=O)c2ccon2)CCCCO1 + hydrogen atom ([H])", "enthalpy_of_homolysis_kj_per_mol": 443}
{"bond": "C-H", "radicals_formed": "NS(=O)(=O)C1(C(=O)c2[c]con2)CCCCO1 + hydrogen atom ([H])", "enthalpy_of_homolysis_kj_per_mol": 516}
{"bond": "C-H", "radicals_formed": "NS(=O)(=O)C1(C(=O)c2c[c]on2)CCCCO1 + hydrogen atom ([H])", "enthalpy_of_homolysis_kj_per_mol": 495}
{"bond": "C-H", "radicals_formed": "NS(=O)(=O)C1(C(=O)c2ccon2)C[CH]CCO1 + hydrogen atom ([H])", "enthalpy_of_homolysis_kj_per_mol": 410}
{"bond": "C-H", "radicals_formed": "NS(=O)(=O)C1(C(=O)c2ccon2)CC[CH]CO1 + hydrogen atom ([H])", "enthalpy_of_homolysis_kj_per_mol": 413}
{"bond": "C-H", "radicals_formed": "NS(=O)(=O)C1(C(=O)c2ccon2)CCC[CH]O1 + hydrogen atom ([H])", "enthalpy_of_homolysis_kj_per_mol": 396}

**COC(=O)C=CCCl**

{"bond": "C-O", "radicals_formed": "methyl radical ([CH3]) + [O]C(=O)C=CCCl", "enthalpy_of_homolysis_kj_per_mol": 369}
{"bond": "C-O", "radicals_formed": "methoxy radical (C[O]) + O=[C]C=CCCl", "enthalpy_of_homolysis_kj_per_mol": 420}
{"bond": "C-C", "radicals_formed": "CO[C]=O + [CH]=CCCl", "enthalpy_of_homolysis_kj_per_mol": 444}
{"bond": "C-C", "radicals_formed": "[CH]=CC(=O)OC + [CH2]Cl", "enthalpy_of_homolysis_kj_per_mol": 421}
{"bond": "C-Cl", "radicals_formed": "[CH2]C=CC(=O)OC + chlorine atom ([Cl])", "enthalpy_of_homolysis_kj_per_mol": 280}
{"bond": "C-H", "radicals_formed": "[CH2]OC(=O)C=CCCl + hydrogen atom ([H])", "enthalpy_of_homolysis_kj_per_mol": 415}
{"bond": "C-H", "radicals_formed": "COC(=O)[C]=CCCl + hydrogen atom ([H])", "enthalpy_of_homolysis_kj_per_mol": 473}
{"bond": "C-H", "radicals_formed": "COC(=O)C=[C]CCl + hydrogen atom ([H])", "enthalpy_of_homolysis_kj_per_mol": 460}
{"bond": "C-H", "radicals_formed": "COC(=O)C=C[CH]Cl + hydrogen atom ([H])", "enthalpy_of_homolysis_kj_per_mol": 342}